Calculated vibrations (isolated molecules, harmonic):

CC(=O)[C@@H](O)[C@@H](O)COC(F)(F)F, C6H9F3O4

Harmonic vibrations (cm^-1): 18, 37, 48, 64, 81, 116, 152, 185, 220, 287, 310, 363, 384, 398, 441, 450, 485, 515, 530, 598, 627, 630, 650, 701, 837, 901, 929, 990, 1021, 1067, 1090, 1123, 1140, 1162, 1203, 1222, 1248, 1273, 1280, 1303, 1306, 1343, 1368, 1406, 1413, 1435, 1464, 1473, 1482, 1517, 1762, 3007, 3022, 3061, 3074, 3136, 3162, 3171, 3670, 3821
Zero-point energy: 101.7 kcal/mol
Entropy at 298.15 K (vibrations below 60 cm^-1 counted as 60): 493.6 J/(mol K)
Rotational constants (GHz): 1.904, 0.329, 0.302

CC(=O)[C@@H](O)[C@H](O)COC(F)(F)F, C6H9F3O4

Harmonic vibrations (cm^-1): 14, 38, 55, 88, 122, 144, 158, 176, 215, 259, 316, 350, 406, 440, 441, 469, 476, 534, 575, 615, 627, 636, 689, 722, 815, 895, 923, 987, 1017, 1036, 1090, 1102, 1141, 1167, 1200, 1222, 1246, 1263, 1282, 1296, 1315, 1361, 1374, 1400, 1422, 1438, 1453, 1478, 1488, 1525, 1772, 3020, 3047, 3076, 3090, 3121, 3143, 3167, 3679, 3772
Zero-point energy: 102.0 kcal/mol
Entropy at 298.15 K (vibrations below 60 cm^-1 counted as 60): 484.9 J/(mol K)
Rotational constants (GHz): 1.588, 0.356, 0.352

C=C[C@@H](N/C=C/c1ccc(C#N)cc1)C1CCC1, C16H18N2

Harmonic vibrations (cm^-1): 15, 24, 52, 57, 77, 83, 116, 134, 148, 151, 184, 226, 261, 284, 337, 362, 396, 398, 408, 443, 450, 483, 514, 552, 555, 607, 633, 657, 699, 734, 766, 788, 812, 822, 841, 862, 890, 910, 919, 940, 942, 961, 965, 974, 984, 995, 1018, 1032, 1036, 1076, 1121, 1132, 1151, 1190, 1194, 1207, 1213, 1230, 1237, 1259, 1265, 1271, 1278, 1293, 1302, 1308, 1314, 1334, 1343, 1355, 1377, 1393, 1447, 1458, 1482, 1490, 1517, 1520, 1548, 1599, 1653, 1690, 1700, 2274, 2967, 3043, 3052, 3061, 3073, 3111, 3126, 3138, 3139, 3156, 3177, 3181, 3191, 3194, 3206, 3208, 3235, 3626
Zero-point energy: 189.6 kcal/mol
Entropy at 298.15 K (vibrations below 60 cm^-1 counted as 60): 565.4 J/(mol K)
Rotational constants (GHz): 1.320, 0.136, 0.129

CC(=O)NCSC(=O)CCC(=O)O, C7H11NO4S

Harmonic vibrations (cm^-1): 12, 30, 48, 55, 74, 77, 101, 122, 161, 228, 269, 299, 319, 376, 452, 491, 506, 513, 535, 584, 603, 624, 649, 671, 704, 746, 820, 827, 949, 982, 993, 1008, 1035, 1062, 1091, 1143, 1164, 1218, 1255, 1259, 1287, 1323, 1333, 1390, 1404, 1433, 1446, 1456, 1463, 1477, 1494, 1533, 1721, 1762, 1815, 3052, 3060, 3076, 3109, 3111, 3127, 3127, 3168, 3179, 3622, 3773
Zero-point energy: 116.9 kcal/mol
Entropy at 298.15 K (vibrations below 60 cm^-1 counted as 60): 516.5 J/(mol K)
Rotational constants (GHz): 1.068, 0.415, 0.336